Bond lengths and angles of CC(=O)[C@@H]1O[C@@H]1Br, computed (gas phase, atoms numbered as in the SMILES, hydrogens last)

bond,length (Å)
C1-C2,1.498
C2=O3,1.209
C2-C4,1.507
C4-O5,1.443
O5-C6,1.392
C6-Br7,1.914
C6-C4,1.461
C1-H8,1.088
C1-H9,1.085
C1-H10,1.091
C4-H11,1.084
C6-H12,1.080

angle,value (degrees)
C1-C2-O3,124.2
C1-C2-C4,118.3
O3-C2-C4,117.5
C2-C4-O5,118.2
C2-C4-C6,122.3
O5-C4-C6,57.3
C4-O5-C6,62.0
O5-C6-Br7,118.2
O5-C6-C4,60.7
Br7-C6-C4,121.9